Reaction energies (calculated, isolated molecules, 298.15 K, from a machine-learned potential, ±0.5 kcal/mol)

| reaction | ΔH (kcal/mol) | Gibbs energy of reaction (kcal/mol) | log10 K |
| --- | --- | --- | --- |
| N#CCCC(=O)S + C → C#N + CCCC(=O)S | 8.5 | 8.6 | -6.3 |
| CC(O)(O)CC1CC1 + ClCl → CC(O)(O)CC1(Cl)CC1 + Cl | -29.0 | -28.0 | 20.6 |
| CC(=S)CCl + ClCl → CC(=S)C(Cl)Cl + Cl | -26.1 | -25.5 | 18.7 |
| C#CCCC(=N)OC + ClCl → C#CCC(Cl)C(=N)OC + Cl | -27.9 | -27.2 | 19.9 |
| C[Si](C)(C)C=CBr + Cl → C[Si](C)(C)C=CCl + Br | 1.0 | 0.8 | -0.6 |
| N#Cc1cncc(F)c1 + ClCl → N#Cc1cncc(F)c1Cl + Cl | -25.0 | -24.5 | 17.9 |
| COCC1C=N1 + ClCl → COCC1(Cl)C=N1 + Cl | -32.0 | -31.2 | 22.9 |
| C=CC(F)SC#N + Br → CC(Br)C(F)SC#N | -18.0 | -6.7 | 4.9 |
| CC(=O)C1CCCC1C + NO → CC(=NO)C1CCCC1C + O | -10.3 | -9.0 | 6.6 |
| NC(=O)C=C=O + C → C=C=O + CC(N)=O | 4.5 | 2.1 | -1.5 |
| CC(O)CCC#N + ClCl → CC(O)(Cl)CCC#N + Cl | -34.4 | -33.5 | 24.5 |
| CC1CCN(N)CC1 + ClCl → CC1CCN(N)CC1Cl + Cl | -31.4 | -30.9 | 22.7 |